## Acidities, calculated (gas phase, 298.15 K, ±3 kJ/mol)

### CC(=O)C(CS)C(=O)NCC#N

ion formed                  atom  deprotonation enthalpy (kJ/mol)
CC(=O)[C-](CS)C(=O)NCC#N    C     1363.3
CC(=O)C(C[S-])C(=O)NCC#N    S     1377.1
CC(=O)C(CS)C(=O)[N-]CC#N    N     1395.0
[CH2-]C(=O)C(CS)C(=O)NCC#N  C     1416.7
CC(=O)C(CS)C(=O)N[CH-]C#N   C     1488.5

### CC(=O)CC(C(N)=O)C(=O)NCC(C)C

ion formed                         atom  deprotonation enthalpy (kJ/mol)
CC(=O)C[C-](C(N)=O)C(=O)NCC(C)C    C     1423.5
CC(=O)CC(C([NH-])=O)C(=O)NCC(C)C   N     1437.8
CC(=O)[CH-]C(C(N)=O)C(=O)NCC(C)C   C     1439.9
CC(=O)CC(C(N)=O)C(=O)[N-]CC(C)C    N     1441.8
[CH2-]C(=O)CC(C(N)=O)C(=O)NCC(C)C  C     1449.9

### CC(=O)CNC(=O)C(CN)N(C)C

ion formed                    atom  deprotonation enthalpy (kJ/mol)
CC(=O)C[N-]C(=O)C(CN)N(C)C    N     1455.3
CC(=O)[CH-]NC(=O)C(CN)N(C)C   C     1471.3
[CH2-]C(=O)CNC(=O)C(CN)N(C)C  C     1484.2
CC(=O)CNC(=O)[C-](CN)N(C)C    C     1524.9

### CC(=O)NC(CC(C)C)C(=O)NCN

ion formed                     atom  deprotonation enthalpy (kJ/mol)
CC(=O)[N-]C(CC(C)C)C(=O)NCN    N     1430.3
CC(=O)NC(CC(C)C)C(=O)[N-]CN    N     1434.3
[CH2-]C(=O)NC(CC(C)C)C(=O)NCN  C     1517.9
CC(=O)N[C-](CC(C)C)C(=O)NCN    C     1522.1
CC(=O)NC(CC(C)C)C(=O)NC[NH-]   N     1573.4

### CC(=O)NC(CC(F)(F)F)C(=O)NCC(C)(C)C

ion formed                               atom  deprotonation enthalpy (kJ/mol)
CC(=O)[N-]C(CC(F)(F)F)C(=O)NCC(C)(C)C    N     1417.6
CC(=O)NC(CC(F)(F)F)C(=O)[N-]CC(C)(C)C    N     1439.4
CC(=O)N[C-](CC(F)(F)F)C(=O)NCC(C)(C)C    C     1486.9
[CH2-]C(=O)NC(CC(F)(F)F)C(=O)NCC(C)(C)C  C     1497.2

### CC(=O)NC(CO)C(=O)NCN(C)C

ion formed                     atom  deprotonation enthalpy (kJ/mol)
CC(=O)[N-]C(CO)C(=O)NCN(C)C    N     1445.4
CC(=O)NC(CO)C(=O)[N-]CN(C)C    N     1447.9
CC(=O)N[C-](CO)C(=O)NCN(C)C    C     1520.2
[CH2-]C(=O)NC(CO)C(=O)NCN(C)C  C     1525.3

### CC(=O)NCC(C#N)C(=O)NCC(C)(C)C

ion formed                          atom  deprotonation enthalpy (kJ/mol)
CC(=O)NC[C-](C#N)C(=O)NCC(C)(C)C    C     1404.7
CC(=O)NCC(C#N)C(=O)[N-]CC(C)(C)C    N     1413.8
CC(=O)[N-]CC(C#N)C(=O)NCC(C)(C)C    N     1419.9
[CH2-]C(=O)NCC(C#N)C(=O)NCC(C)(C)C  C     1484.4

### CC(=O)NCC(C(C)=O)C(=O)NCO

ion formed                      atom  deprotonation enthalpy (kJ/mol)
CC(=O)NC[C-](C(C)=O)C(=O)NCO    C     1387.1
CC(=O)[N-]CC(C(C)=O)C(=O)NCO    N     1426.6
CC(=O)NCC(C(C)=O)C(=O)[N-]CO    N     1449.7
[CH2-]C(=O)C(CNC(C)=O)C(=O)NCO  C     1450.4
[CH2-]C(=O)NCC(C(C)=O)C(=O)NCO  C     1495.3
CC(=O)NCC(C(C)=O)C(=O)NC[O-]    O     1502.3

### CC(=O)NCC(C(N)=O)C(=O)NCC(C)(C)C

ion formed                             atom  deprotonation enthalpy (kJ/mol)
CC(=O)NC[C-](C(N)=O)C(=O)NCC(C)(C)C    C     1435.6
CC(=O)NCC(C(N)=O)C(=O)[N-]CC(C)(C)C    N     1442.8
CC(=O)NCC(C([NH-])=O)C(=O)NCC(C)(C)C   N     1450.8
CC(=O)[N-]CC(C(N)=O)C(=O)NCC(C)(C)C    N     1458.1
[CH2-]C(=O)NCC(C(N)=O)C(=O)NCC(C)(C)C  C     1514.6

### CC(=O)NCC(S)C(=O)NCc1ccccc1

ion formed                      atom  deprotonation enthalpy (kJ/mol)
CC(=O)NCC([S-])C(=O)NCc1ccccc1  S     1393.8
CC(=O)NCC(S)C(=O)[N-]Cc1ccccc1  N     1425.1
CC(=O)[N-]CC(S)C(=O)NCc1ccccc1  N     1438.6
CC(=O)NC[C-](S)C(=O)NCc1ccccc1  C     1478.6

### CC(=O)NCNC(=O)C(CC1CC1)C(C)(C)C

ion formed                            atom  deprotonation enthalpy (kJ/mol)
CC(=O)NC[N-]C(=O)C(CC1CC1)C(C)(C)C    N     1457.7
CC(=O)[N-]CNC(=O)C(CC1CC1)C(C)(C)C    N     1461.1
[CH2-]C(=O)NCNC(=O)C(CC1CC1)C(C)(C)C  C     1521.2
CC(=O)NCNC(=O)[C-](CC1CC1)C(C)(C)C    C     1539.6